Enthalpies of isomers, calculated (gas phase, 298.15 K)

C9H11NO3S (±0.2 kcal/mol):

{"isomer": "CS(=O)(=O)/C(Cc1ccccc1)=N/O", "delta_h_relative_to_the_lowest_isomer_listed_kcal_per_mol": 0.0}
{"isomer": "CS(=O)(=O)/C(Cc1ccccc1)=N\\O", "delta_h_relative_to_the_lowest_isomer_listed_kcal_per_mol": 1.8}

C16H14FN3O3 (±1 kcal/mol):

{"isomer": "COc1cnc(N(CF)COc2ccccc2)c(C=O)c1C#N", "delta_h_relative_to_the_lowest_isomer_listed_kcal_per_mol": 0.0}
{"isomer": "OCc1cc(F)c(O[C@@H]2NCCc3ccccc32)c2onnc12", "delta_h_relative_to_the_lowest_isomer_listed_kcal_per_mol": 6.5}

C14H13F3S (±0.8 kcal/mol):

{"isomer": "CC(C)c1ccc(-c2ccc(C(F)(F)F)cc2)s1", "delta_h_relative_to_the_lowest_isomer_listed_kcal_per_mol": 0.0}
{"isomer": "CS[C@H]1C=C[C@H](c2ccc(C(F)(F)F)cc2)C=C1", "delta_h_relative_to_the_lowest_isomer_listed_kcal_per_mol": 22.5}
{"isomer": "CS/C=C/C=C\\C=C\\c1ccc(C(F)(F)F)cc1", "delta_h_relative_to_the_lowest_isomer_listed_kcal_per_mol": 32.8}

C7H15BO3Si (±0.5 kcal/mol):

{"isomer": "C[Si](C)(C)CC(=O)/C=C\\B(O)O", "delta_h_relative_to_the_lowest_isomer_listed_kcal_per_mol": 0.0}
{"isomer": "C[Si](C)(C)[C@@H](C=O)/C=C/B(O)O", "delta_h_relative_to_the_lowest_isomer_listed_kcal_per_mol": 9.0}
{"isomer": "C[Si](C)(C)/C=C/[C@@H](C=O)B(O)O", "delta_h_relative_to_the_lowest_isomer_listed_kcal_per_mol": 11.0}